Calculated positions (Å), a relaxed molecule. Atoms in no particular order

atom x y z
H1 -0.189 -1.787 1.445
H2 0.959 -0.194 -2.254
H3 -1.676 2.787 2.583
N4 0.167 -1.657 0.516
N5 2.116 -3.710 -3.122
S6 -0.236 2.176 -0.654
C7 -0.947 3.121 0.579
H8 -0.997 0.275 2.308
C9 -0.856 1.019 1.538
C10 1.634 -3.060 -2.295
C11 0.767 -0.839 -1.416
N12 0.672 -2.714 -0.128
C13 -1.227 2.380 1.691
C14 -0.301 0.754 0.310
C15 1.039 -2.217 -1.309
C16 0.195 -0.506 -0.205
H17 -1.120 4.171 0.417

SMILES: N#Cc1cc(-c2cccs2)[nH]n1